Isomers (calculated, isolated molecules, 298.15 K, ±0.2 kcal/mol)

**C6H8O5**

isomer: ΔH relative to the lowest isomer listed (kcal/mol)
CC(=O)OC/C=C/C(=O)OO: 0.0
CC(=O)OC/C=C\C(=O)OO: 1.5

**C11H12O2S**

C[S@@](=O)/C=C\C=C\Oc1ccccc1: 2.6
C[S@@](=O)/C=C/C=C/Oc1ccccc1: 0.0
C[S@@](=O)/C=C/C=C\Oc1ccccc1: 0.4
C[S@@](=O)/C=C\C=C/Oc1ccccc1: 2.3

**C8H15ClSi**

C[Si](C)(C)/C=C/[C@@H]1C[C@@H]1Cl: 1.1
C[Si](C)(C)/C=C\[C@@H]1C[C@H]1Cl: 2.2
C[Si](C)(C)/C=C/[C@@H]1C[C@H]1Cl: 0.0
C[Si](C)(C)/C=C\[C@@H]1C[C@@H]1Cl: 1.7

**C10H9Cl2NO**

O=C1N[C@@H](CCl)[C@H]1c1ccc(Cl)cc1: 0.0
O=C1N[C@@H](CCl)[C@@H]1c1ccc(Cl)cc1: 0.2